## Bond lengths and angles (calculated, gas phase, atoms numbered as in the SMILES, hydrogens last)

### CSNC(=S)NOC(F)(F)F

{"bond": "C1-S2", "length_angstrom": 1.796}
{"bond": "S2-N3", "length_angstrom": 1.690}
{"bond": "N3-C4", "length_angstrom": 1.348}
{"bond": "C4=S5", "length_angstrom": 1.640}
{"bond": "C4-N6", "length_angstrom": 1.399}
{"bond": "N6-O7", "length_angstrom": 1.429}
{"bond": "O7-C8", "length_angstrom": 1.368}
{"bond": "C8-F9", "length_angstrom": 1.318}
{"bond": "C8-F10", "length_angstrom": 1.322}
{"bond": "C8-F11", "length_angstrom": 1.329}
{"bond": "C1-H12", "length_angstrom": 1.087}
{"bond": "C1-H13", "length_angstrom": 1.089}
{"bond": "C1-H14", "length_angstrom": 1.086}
{"bond": "N3-H15", "length_angstrom": 1.007}
{"bond": "N6-H16", "length_angstrom": 1.012}

{"angle": "C1-S2-N3", "value_degrees": 100.9}
{"angle": "S2-N3-C4", "value_degrees": 124.1}
{"angle": "N3-C4-S5", "value_degrees": 127.2}
{"angle": "N3-C4-N6", "value_degrees": 114.6}
{"angle": "S5-C4-N6", "value_degrees": 118.1}
{"angle": "C4-N6-O7", "value_degrees": 113.8}
{"angle": "N6-O7-C8", "value_degrees": 108.9}
{"angle": "O7-C8-F9", "value_degrees": 106.2}
{"angle": "O7-C8-F10", "value_degrees": 112.3}
{"angle": "O7-C8-F11", "value_degrees": 111.9}
{"angle": "F9-C8-F10", "value_degrees": 109.4}
{"angle": "F9-C8-F11", "value_degrees": 108.9}
{"angle": "F10-C8-F11", "value_degrees": 108.1}

### C[Si](C)(C)NC(=S)NBr

{"bond": "C1-Si2", "length_angstrom": 1.863}
{"bond": "Si2-C3", "length_angstrom": 1.854}
{"bond": "Si2-C4", "length_angstrom": 1.854}
{"bond": "Si2-N5", "length_angstrom": 1.777}
{"bond": "N5-C6", "length_angstrom": 1.340}
{"bond": "C6=S7", "length_angstrom": 1.661}
{"bond": "C6-N8", "length_angstrom": 1.384}
{"bond": "N8-Br9", "length_angstrom": 1.878}
{"bond": "C1-H10", "length_angstrom": 1.091}
{"bond": "C1-H11", "length_angstrom": 1.091}
{"bond": "C1-H12", "length_angstrom": 1.091}
{"bond": "C3-H13", "length_angstrom": 1.091}
{"bond": "C3-H14", "length_angstrom": 1.088}
{"bond": "C3-H15", "length_angstrom": 1.092}
{"bond": "C4-H16", "length_angstrom": 1.092}
{"bond": "C4-H17", "length_angstrom": 1.090}
{"bond": "C4-H18", "length_angstrom": 1.088}
{"bond": "N5-H19", "length_angstrom": 1.012}
{"bond": "N8-H20", "length_angstrom": 1.011}

{"angle": "C1-Si2-C3", "value_degrees": 110.5}
{"angle": "C1-Si2-C4", "value_degrees": 110.7}
{"angle": "C1-Si2-N5", "value_degrees": 101.6}
{"angle": "C3-Si2-C4", "value_degrees": 112.6}
{"angle": "C3-Si2-N5", "value_degrees": 110.5}
{"angle": "C4-Si2-N5", "value_degrees": 110.5}
{"angle": "Si2-N5-C6", "value_degrees": 127.0}
{"angle": "N5-C6-S7", "value_degrees": 125.7}
{"angle": "N5-C6-N8", "value_degrees": 117.8}
{"angle": "S7-C6-N8", "value_degrees": 116.4}
{"angle": "C6-N8-Br9", "value_degrees": 120.2}

### C[Si](C)(C)NC(=S)NC(=O)O

{"bond": "C1-Si2", "length_angstrom": 1.855}
{"bond": "Si2-C3", "length_angstrom": 1.862}
{"bond": "Si2-C4", "length_angstrom": 1.855}
{"bond": "Si2-N5", "length_angstrom": 1.776}
{"bond": "N5-C6", "length_angstrom": 1.336}
{"bond": "C6=S7", "length_angstrom": 1.658}
{"bond": "C6-N8", "length_angstrom": 1.397}
{"bond": "N8-C9", "length_angstrom": 1.364}
{"bond": "C9=O10", "length_angstrom": 1.211}
{"bond": "C9-O11", "length_angstrom": 1.344}
{"bond": "C1-H12", "length_angstrom": 1.090}
{"bond": "C1-H13", "length_angstrom": 1.092}
{"bond": "C1-H14", "length_angstrom": 1.088}
{"bond": "C3-H15", "length_angstrom": 1.091}
{"bond": "C3-H16", "length_angstrom": 1.091}
{"bond": "C3-H17", "length_angstrom": 1.091}
{"bond": "C4-H18", "length_angstrom": 1.092}
{"bond": "C4-H19", "length_angstrom": 1.088}
{"bond": "C4-H20", "length_angstrom": 1.091}
{"bond": "N5-H21", "length_angstrom": 1.016}
{"bond": "N8-H22", "length_angstrom": 1.007}
{"bond": "O11-H23", "length_angstrom": 0.964}

{"angle": "C1-Si2-C3", "value_degrees": 110.5}
{"angle": "C1-Si2-C4", "value_degrees": 112.6}
{"angle": "C1-Si2-N5", "value_degrees": 110.7}
{"angle": "C3-Si2-C4", "value_degrees": 110.3}
{"angle": "C3-Si2-N5", "value_degrees": 101.6}
{"angle": "C4-Si2-N5", "value_degrees": 110.7}
{"angle": "Si2-N5-C6", "value_degrees": 126.6}
{"angle": "N5-C6-S7", "value_degrees": 125.7}
{"angle": "N5-C6-N8", "value_degrees": 116.7}
{"angle": "S7-C6-N8", "value_degrees": 117.5}
{"angle": "C6-N8-C9", "value_degrees": 127.9}
{"angle": "N8-C9-O10", "value_degrees": 126.8}
{"angle": "N8-C9-O11", "value_degrees": 109.8}
{"angle": "O10-C9-O11", "value_degrees": 123.4}

### C[Si](C)(C)NC(=S)NCF

{"bond": "C1-Si2", "length_angstrom": 1.865}
{"bond": "Si2-C3", "length_angstrom": 1.855}
{"bond": "Si2-C4", "length_angstrom": 1.855}
{"bond": "Si2-N5", "length_angstrom": 1.775}
{"bond": "N5-C6", "length_angstrom": 1.351}
{"bond": "C6=S7", "length_angstrom": 1.662}
{"bond": "C6-N8", "length_angstrom": 1.371}
{"bond": "N8-C9", "length_angstrom": 1.407}
{"bond": "C9-F10", "length_angstrom": 1.399}
{"bond": "C1-H11", "length_angstrom": 1.091}
{"bond": "C1-H12", "length_angstrom": 1.091}
{"bond": "C1-H13", "length_angstrom": 1.091}
{"bond": "C3-H14", "length_angstrom": 1.092}
{"bond": "C3-H15", "length_angstrom": 1.091}
{"bond": "C3-H16", "length_angstrom": 1.088}
{"bond": "C4-H17", "length_angstrom": 1.091}
{"bond": "C4-H18", "length_angstrom": 1.092}
{"bond": "C4-H19", "length_angstrom": 1.088}
{"bond": "N5-H20", "length_angstrom": 1.011}
{"bond": "N8-H21", "length_angstrom": 1.004}
{"bond": "C9-H22", "length_angstrom": 1.089}
{"bond": "C9-H23", "length_angstrom": 1.085}

{"angle": "C1-Si2-C3", "value_degrees": 110.4}
{"angle": "C1-Si2-C4", "value_degrees": 109.7}
{"angle": "C1-Si2-N5", "value_degrees": 101.3}
{"angle": "C3-Si2-C4", "value_degrees": 112.7}
{"angle": "C3-Si2-N5", "value_degrees": 110.6}
{"angle": "C4-Si2-N5", "value_degrees": 111.6}
{"angle": "Si2-N5-C6", "value_degrees": 126.5}
{"angle": "N5-C6-S7", "value_degrees": 123.8}
{"angle": "N5-C6-N8", "value_degrees": 116.1}
{"angle": "S7-C6-N8", "value_degrees": 120.0}
{"angle": "C6-N8-C9", "value_degrees": 125.1}
{"angle": "N8-C9-F10", "value_degrees": 111.9}

### C[Si](C)(C)NC(=S)N[Si](C)(C)C

{"bond": "C1-Si2", "length_angstrom": 1.856}
{"bond": "Si2-C3", "length_angstrom": 1.868}
{"bond": "Si2-C4", "length_angstrom": 1.856}
{"bond": "Si2-N5", "length_angstrom": 1.770}
{"bond": "N5-C6", "length_angstrom": 1.357}
{"bond": "C6=S7", "length_angstrom": 1.672}
{"bond": "C6-N8", "length_angstrom": 1.357}
{"bond": "N8-Si9", "length_angstrom": 1.770}
{"bond": "Si9-C10", "length_angstrom": 1.868}
{"bond": "Si9-C11", "length_angstrom": 1.856}
{"bond": "Si9-C12", "length_angstrom": 1.856}
{"bond": "C1-H13", "length_angstrom": 1.091}
{"bond": "C1-H14", "length_angstrom": 1.088}
{"bond": "C1-H15", "length_angstrom": 1.092}
{"bond": "C3-H16", "length_angstrom": 1.091}
{"bond": "C3-H17", "length_angstrom": 1.091}
{"bond": "C3-H18", "length_angstrom": 1.091}
{"bond": "C4-H19", "length_angstrom": 1.092}
{"bond": "C4-H20", "length_angstrom": 1.088}
{"bond": "C4-H21", "length_angstrom": 1.091}
{"bond": "N5-H22", "length_angstrom": 1.010}
{"bond": "N8-H23", "length_angstrom": 1.010}
{"bond": "C10-H24", "length_angstrom": 1.091}
{"bond": "C10-H25", "length_angstrom": 1.091}
{"bond": "C10-H26", "length_angstrom": 1.091}
{"bond": "C11-H27", "length_angstrom": 1.092}
{"bond": "C11-H28", "length_angstrom": 1.091}
{"bond": "C11-H29", "length_angstrom": 1.088}
{"bond": "C12-H30", "length_angstrom": 1.092}
{"bond": "C12-H31", "length_angstrom": 1.091}
{"bond": "C12-H32", "length_angstrom": 1.088}

{"angle": "C1-Si2-C3", "value_degrees": 109.8}
{"angle": "C1-Si2-C4", "value_degrees": 112.4}
{"angle": "C1-Si2-N5", "value_degrees": 111.7}
{"angle": "C3-Si2-C4", "value_degrees": 109.7}
{"angle": "C3-Si2-N5", "value_degrees": 101.1}
{"angle": "C4-Si2-N5", "value_degrees": 111.6}
{"angle": "Si2-N5-C6", "value_degrees": 127.4}
{"angle": "N5-C6-S7", "value_degrees": 121.6}
{"angle": "N5-C6-N8", "value_degrees": 116.9}
{"angle": "S7-C6-N8", "value_degrees": 121.5}
{"angle": "C6-N8-Si9", "value_degrees": 127.4}
{"angle": "N8-Si9-C10", "value_degrees": 101.1}
{"angle": "N8-Si9-C11", "value_degrees": 111.7}
{"angle": "N8-Si9-C12", "value_degrees": 111.7}